Calculated bond strengths (gas phase, 298.15 K, machine-learned potential, ±2 kJ/mol):

N#CC1CN(O)CCO1

bond: radicals formed | bond dissociation enthalpy (kJ/mol)
C-C: [C]#N + ON1C[CH]OCC1 | 476
C-H: N#CC1CN(O)C[CH]O1 + hydrogen atom, [H] | 412
C-H: N#CC1[CH]N(O)CCO1 + hydrogen atom, [H] | 407
C-H: N#CC1CN(O)[CH]CO1 + hydrogen atom, [H] | 402
C-H: N#C[C]1CN(O)CCO1 + hydrogen atom, [H] | 370
O-H: N#CC1CN([O])CCO1 + hydrogen atom, [H] | 319
N-O: N#CC1C[N]CCO1 + hydroxyl radical, [OH] | 264

N#CCC=CC(=O)CO

C-H: N#CCC=[C]C(=O)CO + hydrogen atom, [H] | 468
C-H: N#CC[C]=CC(=O)CO + hydrogen atom, [H] | 464
O-H: N#CCC=CC(=O)C[O] + hydrogen atom, [H] | 456
C-C: [C]#N + [CH2]C=CC(=O)CO | 427
C-C: [CH]=CCC#N + O=[C]CO | 418
C-C: [CH2]C#N + [CH]=CC(=O)CO | 393
C-O: [CH2]C(=O)C=CCC#N + hydroxyl radical, [OH] | 374
C-C: N#CCC=C[C]=O + [CH2]O | 348
C-H: N#C[CH]C=CC(=O)CO + hydrogen atom, [H] | 336
C-H: N#CCC=CC(=O)[CH]O + hydrogen atom, [H] | 331

CN(C)C1COCO1

C-H: CN(C)C1[CH]OCO1 + hydrogen atom, [H] | 399
C-H: CN(C)[C]1COCO1 + hydrogen atom, [H] | 397
C-H: [CH2]N(C)C1COCO1 + hydrogen atom, [H] | 394
C-H: CN(C)C1CO[CH]O1 + hydrogen atom, [H] | 390
C-N: C[N]C + [CH]1COCO1 | 342
C-N: methyl radical, [CH3] + C[N]C1COCO1 | 340

PCC1CO1

C-H: PCC1[CH]O1 + hydrogen atom, [H] | 433
C-H: PC[C]1CO1 + hydrogen atom, [H] | 425
C-H: P[CH]C1CO1 + hydrogen atom, [H] | 397
C-C: [CH2]P + [CH]1CO1 | 387
P-H: [PH]CC1CO1 + hydrogen atom, [H] | 343
C-P: [PH2] + [CH2]C1CO1 | 289